Calculated bond dissociation enthalpies of COC(=O)c1nc(C(C)C)cs1 (isolated molecules, 298.15 K, ±0.5 kcal/mol):

bond	radicals formed	bond dissociation enthalpy (kcal/mol)
C-O	methyl radical ([CH3]) + CC(C)c1csc(C([O])=O)n1	88.9
C-O	methoxy radical (C[O]) + CC(C)c1csc([C]=O)n1	99.7
C-C	CO[C]=O + CC(C)c1cs[c]n1	103.5
C-C	COC(=O)c1n[c]cs1 + isopropyl radical (C[CH]C)	105.4
C-C	C[CH]c1csc(C(=O)OC)n1 + methyl radical ([CH3])	78.2
C-H	[CH2]OC(=O)c1nc(C(C)C)cs1 + hydrogen atom ([H])	99.3
C-H	COC(=O)c1nc([C](C)C)cs1 + hydrogen atom ([H])	87.4
C-H	[CH2]C(C)c1csc(C(=O)OC)n1 + hydrogen atom ([H])	102.1
C-H	COC(=O)c1nc(C(C)C)[c]s1 + hydrogen atom ([H])	118.3